Bond strengths, calculated (isolated molecules, 298.15 K, ±0.02 eV)

**C=C(C)C1CCC(C=O)C1**

bond: radicals formed; bond dissociation enthalpy (eV)
C-H: [CH]=C(C)C1CCC(C=O)C1 + [H] (hydrogen atom); 4.844
C-C: C=[C]C1CCC(C=O)C1 + [CH3] (methyl radical); 4.288
C-H: C=C(C)C1[CH]C(C=O)CC1 + [H] (hydrogen atom); 4.244
C-H: C=C(C)C1C[CH]C(C=O)C1 + [H] (hydrogen atom); 4.239
C-H: C=C(C)C1[CH]CC(C=O)C1 + [H] (hydrogen atom); 4.220
C-C: C=[C]C + O=CC1C[CH]CC1; 4.138
C-H: [CH2]C(=C)C1CCC(C=O)C1 + [H] (hydrogen atom); 3.878
C-H: C=C(C)C1CCC([C]=O)C1 + [H] (hydrogen atom); 3.878
C-H: C=C(C)C1CC[C](C=O)C1 + [H] (hydrogen atom); 3.732
C-H: C=C(C)[C]1CCC(C=O)C1 + [H] (hydrogen atom); 3.585
C-C: C=C(C)C1C[CH]CC1 + [CH]=O (formyl radical); 3.523

**COc1cc(NC(C)=O)n[nH]1**

C-H: COc1[c]c(NC(C)=O)n[nH]1 + [H] (hydrogen atom); 5.288
C-N: COc1c[c]n[nH]1 + CC([NH])=O; 5.055
C-O: C[O] (methoxy radical) + CC(=O)Nc1c[c][nH]n1; 4.686
C-H: [CH2]Oc1cc(NC(C)=O)n[nH]1 + [H] (hydrogen atom); 4.304
C-H: [CH2]C(=O)Nc1cc(OC)[nH]n1 + [H] (hydrogen atom); 4.246
N-H: COc1cc([N]C(C)=O)n[nH]1 + [H] (hydrogen atom); 4.234
N-H: COC1=CC(NC(C)=O)=N[N]1 + [H] (hydrogen atom); 3.934
C-C: COc1cc(N[C]=O)n[nH]1 + [CH3] (methyl radical); 3.848
C-N: COc1cc([NH])n[nH]1 + C[C]=O (acetyl radical); 3.629
C-O: [CH3] (methyl radical) + CC(=O)Nc1cc([O])[nH]n1; 2.374

**COC(=O)C(C)(C)CBr**

C-H: [CH2]C(C)(CBr)C(=O)OC + [H] (hydrogen atom); 4.450
C-O: C[O] (methoxy radical) + CC(C)([C]=O)CBr; 4.335
C-H: COC(=O)C(C)(C)[CH]Br + [H] (hydrogen atom); 4.325
C-H: [CH2]OC(=O)C(C)(C)CBr + [H] (hydrogen atom); 4.324
C-O: [CH3] (methyl radical) + CC(C)(CBr)C([O])=O; 3.827
C-C: CO[C]=O + C[C](C)CBr; 3.707
C-C: COC(=O)[C](C)C + [CH2]Br; 3.470
C-C: COC(=O)[C](C)CBr + [CH3] (methyl radical); 3.454
C-Br: [CH2]C(C)(C)C(=O)OC + [Br] (bromine atom); 3.114

**CS(=O)(=O)c1ccc(C(F)(F)F)cn1**

C-F: CS(=O)(=O)c1ccc([C](F)F)cn1 + [F] (fluorine atom); 5.092
C-H: CS(=O)(=O)c1[c]cc(C(F)(F)F)cn1 + [H] (hydrogen atom); 5.052
C-H: CS(=O)(=O)c1c[c]c(C(F)(F)F)cn1 + [H] (hydrogen atom); 4.943
C-H: CS(=O)(=O)c1ccc(C(F)(F)F)[c]n1 + [H] (hydrogen atom); 4.746
C-C: CS(=O)(=O)c1cc[c]cn1 + F[C](F)F; 4.723
C-H: [CH2]S(=O)(=O)c1ccc(C(F)(F)F)cn1 + [H] (hydrogen atom); 4.546
C-S: C[S](=O)=O + FC(F)(F)c1cc[c]nc1; 3.277
C-S: [CH3] (methyl radical) + O=[S](=O)c1ccc(C(F)(F)F)cn1; 3.192

**N#CC1NCCCS1**

C-C: [C]#N + [CH]1NCCCS1; 4.617
C-H: N#CC1NC[CH]CS1 + [H] (hydrogen atom); 4.256
N-H: N#CC1[N]CCCS1 + [H] (hydrogen atom); 4.121
C-H: N#CC1NCC[CH]S1 + [H] (hydrogen atom); 4.066
C-H: N#CC1N[CH]CCS1 + [H] (hydrogen atom); 4.061
C-H: N#C[C]1NCCCS1 + [H] (hydrogen atom); 3.498

**N#CCNc1cccc(-c2ccccc2)c1**

C-C: N#CCNc1c[c]ccc1 + [c]1ccccc1 (phenyl radical); 5.141
C-H: N#CCNc1cc[c]c(-c2ccccc2)c1 + [H] (hydrogen atom); 4.932
C-H: N#CCNc1[c]ccc(-c2ccccc2)c1 + [H] (hydrogen atom); 4.907
C-H: N#CCNc1cccc(-c2cc[c]cc2)c1 + [H] (hydrogen atom); 4.896
C-H: N#CCNc1cccc(-c2[c]cccc2)c1 + [H] (hydrogen atom); 4.894
C-H: N#CCNc1c[c]cc(-c2ccccc2)c1 + [H] (hydrogen atom); 4.886
C-H: N#CCNc1cccc(-c2c[c]ccc2)c1 + [H] (hydrogen atom); 4.885
C-H: N#CCNc1[c]c(-c2ccccc2)ccc1 + [H] (hydrogen atom); 4.868
C-C: [C]#N + [CH2]Nc1cccc(-c2ccccc2)c1; 4.730
C-N: N#CC[NH] + [c]1cccc(-c2ccccc2)c1; 4.416
N-H: N#CC[N]c1cccc(-c2ccccc2)c1 + [H] (hydrogen atom); 3.849
C-H: N#C[CH]Nc1cccc(-c2ccccc2)c1 + [H] (hydrogen atom); 3.554
C-N: [CH2]C#N + [NH]c1cccc(-c2ccccc2)c1; 2.774

**C[N+](C)([O-])CCc1ccc(Cl)cc1**

C-H: C[N+](C)([O-])CCc1c[c]c(Cl)cc1 + [H] (hydrogen atom); 4.958
C-H: C[N+](C)([O-])CCc1[c]cc(Cl)cc1 + [H] (hydrogen atom); 4.887
C-C: [CH2]C[N+](C)(C)[O-] + Clc1cc[c]cc1; 4.492
C-H: [CH2][N+](C)([O-])CCc1ccc(Cl)cc1 + [H] (hydrogen atom); 4.418
C-H: C[N+](C)([O-])[CH]Cc1ccc(Cl)cc1 + [H] (hydrogen atom); 4.313
C-Cl: C[N+](C)([O-])CCc1cc[c]cc1 + [Cl] (chlorine atom); 4.213
C-H: C[N+](C)([O-])C[CH]c1ccc(Cl)cc1 + [H] (hydrogen atom); 3.822
C-C: [CH2][N+](C)(C)[O-] + [CH2]c1ccc(Cl)cc1; 3.405

**CC(=O)Nc1ccncc1F**

C-F: CC(=O)Nc1[c]cncc1 + [F] (fluorine atom); 5.446
C-H: CC(=O)Nc1[c]cncc1F + [H] (hydrogen atom); 4.943
C-N: CC([NH])=O + Fc1[c]ccnc1; 4.889
C-H: CC(=O)Nc1c[c]ncc1F + [H] (hydrogen atom); 4.703
C-H: CC(=O)Nc1ccn[c]c1F + [H] (hydrogen atom); 4.690
N-H: CC(=O)[N]c1ccncc1F + [H] (hydrogen atom); 4.446
C-H: [CH2]C(=O)Nc1ccncc1F + [H] (hydrogen atom); 4.251
C-C: [CH3] (methyl radical) + O=[C]Nc1ccncc1F; 3.872
C-N: C[C]=O (acetyl radical) + [NH]c1ccncc1F; 3.753